Reaction energies, calculated (gas phase, 298.15 K, machine-learned potential, ±3 kJ/mol):

| reaction | reaction enthalpy (kJ/mol) | Gibbs energy of reaction (kJ/mol) | log10 K |
| --- | --- | --- | --- |
| OC1NC1c1ccc(F)cc1 ⇌ Fc1ccc(C2=CN2)cc1 + O | 196.3 | 145.9 | -25.6 |
| OC1NC1c1ccc(F)cc1 + O[N+](=O)[O-] ⇌ O=[N+]([O-])c1cc(F)ccc1C1NC1O + O | -112.3 | -105.9 | 18.6 |
| OC1NC1c1ccc(F)cc1 + ClCl ⇌ OC1NC1(Cl)c1ccc(F)cc1 + Cl | -126.2 | -123.4 | 21.6 |
| OC1NC1c1ccc(F)cc1 + ClCl ⇌ OC1NC1c1ccc(F)c(Cl)c1 + Cl | -111.6 | -109.4 | 19.2 |
| OC1NC1c1ccc(F)cc1 ⇌ O=C1NC1c1ccc(F)cc1 + [H][H] | 92.8 | 55.9 | -9.8 |
| OC1NC1c1ccc(F)cc1 + ClCl ⇌ OC1NC1c1ccc(F)cc1Cl + Cl | -120.8 | -118.2 | 20.7 |
| OC1NC1c1ccc(F)cc1 + O[N+](=O)[O-] ⇌ O=[N+]([O-])c1cc(C2NC2O)ccc1F + O | -96.1 | -90.8 | 15.9 |
| OC1NC1c1ccc(F)cc1 + ClCl ⇌ OC1(Cl)NC1c1ccc(F)cc1 + Cl | -123.8 | -120.3 | 21.1 |
| OCC1NC1c1ccco1 ⇌ O=CC1NC1c1ccco1 + [H][H] | 77.3 | 39.7 | -7.0 |
| OCC1NC1c1ccco1 ⇌ C=C1NC1c1ccco1 + O | 82.1 | 33.7 | -5.9 |
| OCC1NC1c1ccco1 + O[N+](=O)[O-] ⇌ O=[N+]([O-])c1coc(C2NC2CO)c1 + O | -111.6 | -106.0 | 18.6 |
| OCC1NC1c1ccco1 + O[N+](=O)[O-] ⇌ O=[N+]([O-])c1ccc(C2NC2CO)o1 + O | -107.8 | -101.9 | 17.8 |
| OCC1NC1c1ccco1 + C ⇌ CC1NC1c1ccco1 + CO | 31.1 | 20.9 | -3.7 |
| OCC1NC1c1ccco1 + ClCl ⇌ OCC1NC1c1ccc(Cl)o1 + Cl | -100.7 | -99.5 | 17.4 |
| OCC1NC1c1ccco1 + ClCl ⇌ OCC1NC1(Cl)c1ccco1 + Cl | -112.0 | -110.1 | 19.3 |
| OCC1NC1c1ccco1 + ClCl ⇌ OC(Cl)C1NC1c1ccco1 + Cl | -133.8 | -131.6 | 23.1 |
| OCCC1NC1C(F)(F)F + ClCl ⇌ OCC(Cl)C1NC1C(F)(F)F + Cl | -120.2 | -119.1 | 20.9 |
| OCCC1NC1C(F)(F)F + C ⇌ CC1NC1CCO + FC(F)F | 25.0 | 17.7 | -3.1 |
| OCCC1NC1C(F)(F)F + C ⇌ CC1NC1C(F)(F)F + CCO | 17.7 | 5.5 | -1.0 |
| OCCC1NC1C(F)(F)F ⇌ O=CCC1NC1C(F)(F)F + [H][H] | 80.3 | 40.6 | -7.1 |
| OCCC1NC1C(F)(F)F ⇌ C=CC1NC1C(F)(F)F + O | 44.2 | -5.2 | 0.9 |
| OCCC1NC1C(F)(F)F + ClCl ⇌ OC(Cl)CC1NC1C(F)(F)F + Cl | -138.8 | -138.6 | 24.3 |
| OCCC1NC1CF ⇌ O=CCC1NC1CF + [H][H] | 79.7 | 40.2 | -7.0 |
| OCCC1NC1CF + C ⇌ CC1NC1CCO + CF | 18.2 | 13.6 | -2.4 |
| OCCC1NC1CF + C ⇌ CC1NC1CF + CCO | 18.9 | 7.2 | -1.3 |
| OCCC1NC1CF + ClCl ⇌ OC(Cl)CC1NC1CF + Cl | -150.1 | -146.4 | 25.7 |
| OCCC1NC1CF + ClCl ⇌ OCCC1(Cl)NC1CF + Cl | -124.2 | -121.6 | 21.3 |
| OCCC1NC1CF ⇌ C=CC1NC1CF + O | 43.2 | -4.9 | 0.9 |
| SC1NC1C1CO1 + ClCl ⇌ SC1NC1C1OC1Cl + Cl | -127.3 | -124.7 | 21.9 |
| SC1NC1C1CO1 + ClCl ⇌ SC1NC1(Cl)C1CO1 + Cl | -124.6 | -121.3 | 21.3 |
| SC1NC1C1CO1 + O ⇌ OCC(O)C1NC1S | -105.4 | -59.2 | 10.4 |
| SC1NC1c1ccco1 + ClCl ⇌ SC1NC1c1cc(Cl)co1 + Cl | -104.5 | -103.4 | 18.1 |
| SC1NC1c1ccco1 + O[N+](=O)[O-] ⇌ O=[N+]([O-])c1ccc(C2NC2S)o1 + O | -103.6 | -98.0 | 17.2 |
| SC1NC1c1ccco1 + ClCl ⇌ SC1(Cl)NC1c1ccco1 + Cl | -112.3 | -109.3 | 19.2 |
| SC1NC1c1ccco1 + ClCl ⇌ SC1NC1c1occc1Cl + Cl | -105.7 | -104.5 | 18.3 |
| SC1NC1c1ccco1 + ClCl ⇌ SC1NC1(Cl)c1ccco1 + Cl | -112.2 | -108.9 | 19.1 |
| SC1NC1c1ccco1 + O[N+](=O)[O-] ⇌ O=[N+]([O-])c1ccoc1C1NC1S + O | -114.4 | -107.6 | 18.8 |
| c1ccc(CC2NC2C2CCC2)cc1 + ClCl ⇌ ClC1(C2NC2Cc2ccccc2)CCC1 + Cl | -145.7 | -141.1 | 24.7 |
| c1ccc(CC2NC2C2CCC2)cc1 + ClCl ⇌ ClC(c1ccccc1)C1NC1C1CCC1 + Cl | -124.6 | -122.7 | 21.5 |
| c1ccc(CC2NC2C2CCC2)cc1 + O[N+](=O)[O-] ⇌ O=[N+]([O-])c1cccc(CC2NC2C2CCC2)c1 + O | -129.4 | -122.7 | 21.5 |
| c1ccc(CC2NC2C2CCC2)cc1 + [H][H] ⇌ CCCCC1NC1Cc1ccccc1 | -142.3 | -111.9 | 19.6 |
| c1ccc(CC2NC2C2CCC2)cc1 + [H][H] ⇌ CCC(C)C1NC1Cc1ccccc1 | -149.6 | -119.1 | 20.9 |
| c1ccc(CC2NC2C2CCC2)cc1 + O[N+](=O)[O-] ⇌ O=[N+]([O-])c1ccc(CC2NC2C2CCC2)cc1 + O | -131.9 | -125.8 | 22.0 |
| c1ccc(CC2NC2C2CCC2)cc1 + ClCl ⇌ Clc1cccc(CC2NC2C2CCC2)c1 + Cl | -123.9 | -120.6 | 21.1 |
| c1ccc(CC2NC2C2CCC2)cc1 + ClCl ⇌ Clc1ccccc1CC1NC1C1CCC1 + Cl | -124.6 | -120.6 | 21.1 |
| BrC1OC1Cc1ccccc1 + O[N+](=O)[O-] ⇌ O=[N+]([O-])c1cccc(CC2OC2Br)c1 + O | -126.7 | -119.6 | 21.0 |
| BrC1OC1Cc1ccccc1 + C ⇌ CC1OC1Br + Cc1ccccc1 | 10.4 | -3.3 | 0.6 |
| BrC1OC1Cc1ccccc1 + ClCl ⇌ Clc1cccc(CC2OC2Br)c1 + Cl | -122.5 | -119.4 | 20.9 |
| BrC1OC1Cc1ccccc1 + N ⇌ NC1OC1Cc1ccccc1 + Br | -11.6 | -11.0 | 1.9 |
| BrC1OC1Cc1ccccc1 + ClCl ⇌ Clc1ccccc1CC1OC1Br + Cl | -125.0 | -121.4 | 21.3 |
| BrC1OC1Cc1ccccc1 + ClCl ⇌ ClC(c1ccccc1)C1OC1Br + Cl | -115.7 | -113.6 | 19.9 |
| BrC1OC1Cc1ccccc1 + Cl ⇌ ClC1OC1Cc1ccccc1 + Br | 4.4 | 3.8 | -0.7 |
| BrC1OC1Cc1ccccc1 + O[N+](=O)[O-] ⇌ O=[N+]([O-])c1ccc(CC2OC2Br)cc1 + O | -126.9 | -120.7 | 21.1 |